## Bond lengths and angles of CC[C@@H]1C=CCC[C@H]1Cl (computed, isolated molecules, atoms numbered as in the SMILES, hydrogens last)

bond    length (Å)
C1-C2   1.523
C2-C3   1.532
C3-C4   1.509
C4=C5   1.334
C5-C6   1.500
C6-C7   1.526
C7-C8   1.516
C8-Cl9  1.798
C8-C3   1.522
C1-H10  1.090
C1-H11  1.089
C1-H12  1.089
C2-H13  1.090
C2-H14  1.092
C3-H15  1.096
C4-H16  1.085
C5-H17  1.083
C6-H18  1.094
C6-H19  1.091
C7-H20  1.089
C7-H21  1.092
C8-H22  1.089

angle      value (degrees)
C1-C2-C3   114.3
C2-C3-C4   111.0
C2-C3-C8   113.7
C4-C3-C8   109.2
C3-C4-C5   124.5
C4-C5-C6   123.0
C5-C6-C7   111.4
C6-C7-C8   109.5
C7-C8-Cl9  109.8
C7-C8-C3   111.5
Cl9-C8-C3  110.1